Calculated conformers of Sc1cnc(S)cn1 (isolated molecules, atoms numbered as in the SMILES, hydrogens last, ±0.4 kJ/mol)

conformer,shape,ΔE (kJ/mol)
1,H9-S1-C2-C3 -179°; N4-C5-S6-H11 1°,0.00
2,H9-S1-C2-C3 178°; N4-C5-S6-H11 -180°,2.66
3,H9-S1-C2-C3 0°; N4-C5-S6-H11 180°,5.10